Bond strengths (calculated, isolated molecules, 298.15 K, some bonds left out, ±0.5 kcal/mol):

**N#Cc1cc(F)no1**

bond: radicals formed, bond dissociation enthalpy (kcal/mol)
C-C: [C]#N + Fc1c[c]on1, 133.0
C-F: N#Cc1c[c]no1 + fluorine atom ([F]), 127.0
C-H: N#Cc1[c]c(F)no1 + hydrogen atom ([H]), 124.0

**C=CC(C)CNC(C)=O**

C-C: vinyl radical ([CH]=C) + C[CH]CNC(C)=O, 100.5
C-C: C=C[CH]CNC(C)=O + methyl radical ([CH3]), 77.1
C-C: C=C[CH]C + [CH2]NC(C)=O, 68.7
C-N: [CH2]C(C)C=C + CC([NH])=O, 97.2
C-N: C=CC(C)C[NH] + acetyl radical (C[C]=O), 97.3
C-C: C=CC(C)CN[C]=O + methyl radical ([CH3]), 88.4
C-H: [CH]=CC(C)CNC(C)=O + hydrogen atom ([H]), 111.2
C-H: C=[C]C(C)CNC(C)=O + hydrogen atom ([H]), 107.9
C-H: C=C[C](C)CNC(C)=O + hydrogen atom ([H]), 84.5
C-H: [CH2]C(C=C)CNC(C)=O + hydrogen atom ([H]), 102.0
C-H: C=CC(C)[CH]NC(C)=O + hydrogen atom ([H]), 93.1
N-H: C=CC(C)C[N]C(C)=O + hydrogen atom ([H]), 107.9
C-H: [CH2]C(=O)NCC(C)C=C + hydrogen atom ([H]), 98.4

**C#CC1CN(O)CCO1**

C-C: [C]#C + ON1C[CH]OCC1, 120.1
N-O: C#CC1C[N]CCO1 + hydroxyl radical ([OH]), 62.8
C-H: [C]#CC1CN(O)CCO1 + hydrogen atom ([H]), 133.6
C-H: C#C[C]1CN(O)CCO1 + hydrogen atom ([H]), 86.3
C-H: C#CC1[CH]N(O)CCO1 + hydrogen atom ([H]), 97.3
O-H: C#CC1CN([O])CCO1 + hydrogen atom ([H]), 75.5
C-H: C#CC1CN(O)[CH]CO1 + hydrogen atom ([H]), 96.6
C-H: C#CC1CN(O)C[CH]O1 + hydrogen atom ([H]), 97.4

**Cc1nccc(Cl)n1**

C-C: methyl radical ([CH3]) + Clc1ccn[c]n1, 103.7
C-Cl: Cc1n[c]ccn1 + chlorine atom ([Cl]), 91.9
C-H: [CH2]c1nccc(Cl)n1 + hydrogen atom ([H]), 92.5
C-H: Cc1n[c]cc(Cl)n1 + hydrogen atom ([H]), 107.1
C-H: Cc1nc[c]c(Cl)n1 + hydrogen atom ([H]), 116.0

**CC(C)CC(C)[N+](=O)[O-]**

C-C: methyl radical ([CH3]) + C[CH]CC(C)[N+](=O)[O-], 88.6
C-C: isopropyl radical (C[CH]C) + [CH2]C(C)[N+](=O)[O-], 89.8
C-C: [CH2]C(C)C + C[CH][N+](=O)[O-], 87.4
C-C: CC(C)C[CH][N+](=O)[O-] + methyl radical ([CH3]), 88.0
C-H: [CH2]C(C)CC(C)[N+](=O)[O-] + hydrogen atom ([H]), 102.0
C-H: C[C](C)CC(C)[N+](=O)[O-] + hydrogen atom ([H]), 96.5
C-H: CC(C)[CH]C(C)[N+](=O)[O-] + hydrogen atom ([H]), 100.3
C-H: C[C](CC(C)C)[N+](=O)[O-] + hydrogen atom ([H]), 93.2
C-H: [CH2]C(CC(C)C)[N+](=O)[O-] + hydrogen atom ([H]), 103.0
C-N: C[CH]CC(C)C + O=[N+][O-], 63.3

**COC(=S)CC(C)(C)C**

C-O: methyl radical ([CH3]) + CC(C)(C)CC([O])=S, 62.5
C-O: methoxy radical (C[O]) + CC(C)(C)C[C]=S, 94.5
C-C: CO[C]=S + [CH2]C(C)(C)C, 90.0
C-C: [CH2]C(=S)OC + tert-butyl radical (C[C](C)C), 76.1
C-C: COC(=S)C[C](C)C + methyl radical ([CH3]), 86.1
C-H: [CH2]OC(=S)CC(C)(C)C + hydrogen atom ([H]), 99.2
C-H: COC(=S)[CH]C(C)(C)C + hydrogen atom ([H]), 90.9
C-H: [CH2]C(C)(C)CC(=S)OC + hydrogen atom ([H]), 102.7

**ClC1CNCOC1**

C-Cl: chlorine atom ([Cl]) + [CH]1CNCOC1, 87.3
C-H: Cl[C]1CNCOC1 + hydrogen atom ([H]), 98.6
N-H: ClC1C[N]COC1 + hydrogen atom ([H]), 99.7
C-H: ClC1CN[CH]OC1 + hydrogen atom ([H]), 95.9
C-H: ClC1[CH]OCNC1 + hydrogen atom ([H]), 93.8